Distorted molecules: calculated positions (Å) and forces (kJ/mol/Å, ±0.9); atoms in the order of the SMILES, hydrogens last

**CSCC(=O)NCc1ccc(C)cc1**

Energy above the relaxed shape: 187.7 kJ/mol

{"atoms": ["C", "S", "C", "C", "O", "N", "C", "C", "C", "C", "C", "C", "C", "C", "H", "H", "H", "H", "H", "H", "H", "H", "H", "H", "H", "H", "H", "H", "H"],
 "positions": [[-2.465, 0.005, 1.13], [-3.181, -1.647, 0.763], [-3.119, -1.616, -1.095], [-1.741, -1.413, -1.647], [-1.556, -0.722, -2.691], [-0.717, -2.102, -1.024], [0.7, -1.748, -1.427], [1.201, -0.536, -0.623], [0.979, 0.725, -0.97], [1.299, 1.843, -0.248], [1.895, 1.675, 0.888], [2.438, 2.812, 1.766], [2.179, 0.391, 1.347], [1.799, -0.773, 0.596], [-3.18, 0.758, 0.632], [-1.52, 0.028, 0.731], [-2.542, 0.103, 2.148], [-3.768, -0.82, -1.489], [-3.525, -2.55, -1.338], [-1.012, -2.364, -0.09], [1.262, -2.668, -1.199], [0.682, -1.485, -2.425], [0.363, 0.824, -1.937], [1.084, 2.852, -0.652], [3.268, 3.382, 1.244], [2.784, 2.593, 2.769], [1.551, 3.627, 1.749], [2.811, 0.268, 2.395], [2.051, -1.727, 1.021]],
 "forces": [[-382.0, -2.3, -256.7], [16.9, 25.1, -59.9], [-3.3, 173.2, 143.0], [159.2, 59.9, -234.2], [-52.9, -134.6, 233.1], [-53.5, 137.9, -122.6], [-99.7, -31.4, 319.8], [13.7, -388.1, 82.9], [-288.2, 176.1, -442.7], [-187.8, 188.6, -370.5], [368.3, -11.5, 574.0], [-174.6, 288.4, -204.6], [119.4, -228.9, 191.4], [132.1, 221.0, 203.7], [130.9, -88.7, 71.6], [219.3, 41.3, -62.1], [19.4, 33.9, 228.4], [23.9, -27.5, 17.9], [-43.4, -136.4, -63.2], [72.2, -16.5, 15.7], [15.4, 62.0, -32.6], [-13.7, 3.3, -203.7], [110.5, 19.6, 134.3], [6.6, -76.9, 28.9], [-74.6, -83.2, 45.1], [-36.5, -32.9, 0.2], [191.8, -155.9, 61.6], [-178.6, 22.9, -276.7], [-10.9, -38.5, -22.0]]}

**C=C[C@@H](Br)S/C=C/c1ccc([N+](=O)[O-])cc1**

Energy above the relaxed shape: 42.6 kJ/mol

{"atoms": ["C", "C", "C", "Br", "S", "C", "C", "C", "C", "C", "C", "N", "O", "O", "C", "C", "H", "H", "H", "H", "H", "H", "H", "H", "H", "H"],
 "positions": [[-2.848, 0.767, 5.217], [-3.119, 0.301, 4.046], [-2.139, -0.152, 3.002], [-2.361, -2.084, 2.736], [-2.388, 0.797, 1.503], [-1.127, 0.151, 0.503], [-0.423, 0.885, -0.389], [0.526, 0.36, -1.35], [0.76, -0.983, -1.586], [1.702, -1.415, -2.475], [2.47, -0.501, -3.119], [3.514, -0.932, -4.094], [4.207, -0.081, -4.608], [3.613, -2.128, -4.226], [2.347, 0.9, -2.9], [1.345, 1.32, -1.977], [-3.574, 1.144, 5.925], [-1.789, 0.835, 5.533], [-4.195, 0.19, 3.705], [-1.158, -0.058, 3.366], [-0.928, -0.951, 0.629], [-0.656, 1.947, -0.45], [0.107, -1.721, -1.11], [1.847, -2.474, -2.645], [2.96, 1.581, -3.409], [1.199, 2.363, -1.847]],
 "forces": [[193.3, 104.6, 241.0], [-258.7, -119.0, -319.7], [-105.7, 3.8, 42.3], [-5.2, -11.3, -4.8], [-11.7, 12.6, 3.0], [89.5, -114.1, -20.0], [-130.6, -19.5, 53.2], [80.7, 127.3, 22.2], [-133.4, -56.3, 63.4], [13.7, -128.4, -1.2], [109.9, 264.7, -85.4], [-89.8, 31.6, 145.4], [21.4, 20.1, -40.2], [39.3, -92.9, -62.3], [-185.0, -166.4, 145.2], [118.2, -153.1, -164.9], [-9.6, -22.4, -19.7], [-66.4, 3.1, -10.1], [126.5, 23.1, 44.4], [127.9, 14.8, 25.3], [-28.7, 118.6, -13.9], [21.5, -10.3, -0.3], [32.6, 23.3, -12.3], [0.7, 15.1, -9.0], [66.6, 67.7, -54.5], [-17.1, 63.3, 32.6]]}

**C=C[C@@H](N/C=C\C=O)c1ccc(OC)cc1**

Energy above the relaxed shape: 120.5 kJ/mol

{"atoms": ["C", "C", "C", "N", "C", "C", "C", "O", "C", "C", "C", "C", "O", "C", "C", "C", "H", "H", "H", "H", "H", "H", "H", "H", "H", "H", "H", "H", "H", "H", "H"],
 "positions": [[-1.071, -2.315, -2.175], [0.1, -1.803, -1.804], [0.353, -0.345, -1.506], [-0.685, 0.458, -1.856], [-1.197, 0.935, -2.907], [-2.39, 1.556, -3.166], [-3.383, 1.715, -2.148], [-3.255, 1.346, -0.976], [0.871, -0.151, -0.097], [0.264, -0.791, 0.975], [0.695, -0.58, 2.283], [1.763, 0.281, 2.521], [2.273, 0.551, 3.75], [1.647, -0.075, 4.854], [2.385, 0.927, 1.451], [1.938, 0.713, 0.159], [-1.174, -3.373, -2.366], [-1.948, -1.694, -2.297], [0.963, -2.447, -1.684], [1.121, 0.014, -2.196], [-1.514, 0.585, -0.968], [-0.475, 0.788, -3.703], [-2.591, 1.917, -4.162], [-4.324, 2.195, -2.456], [-0.56, -1.47, 0.795], [0.197, -1.091, 3.093], [0.6, 0.222, 4.934], [2.187, 0.26, 5.732], [1.711, -1.162, 4.779], [3.212, 1.59, 1.657], [2.42, 1.225, -0.662]],
 "forces": [[3.6, 6.6, 1.9], [2.9, -20.3, 5.1], [287.2, -140.3, -106.8], [-662.1, 145.9, 822.3], [97.3, 48.3, -402.1], [-54.0, 12.0, 54.8], [24.0, 0.6, -43.3], [24.4, -19.1, 30.7], [-25.7, 20.2, 0.3], [-2.0, 0.6, -3.3], [-0.5, -2.9, 0.3], [1.3, 0.1, 4.4], [-2.5, -0.5, -3.9], [0.3, -1.6, -0.2], [1.2, 0.2, -3.3], [0.2, 2.4, -0.4], [-0.8, 0.0, -0.1], [-1.9, 0.1, -2.0], [0.0, -1.2, 3.2], [80.5, -50.6, 3.6], [240.7, -27.0, -278.9], [-20.5, 27.7, -87.6], [8.1, -4.8, 4.2], [-2.3, 0.7, 1.7], [-0.6, 0.5, 0.5], [0.9, 0.7, -1.1], [-0.3, 0.2, -0.2], [0.3, 0.3, 0.6], [0.3, 1.0, 0.6], [-0.1, -0.3, -0.3], [0.4, 0.1, -0.6]]}

**CNC(=O)N[Si](C)(C)C**

Energy above the relaxed shape: 1141.9 kJ/mol

{"atoms": ["C", "N", "C", "O", "N", "Si", "C", "C", "C", "H", "H", "H", "H", "H", "H", "H", "H", "H", "H", "H", "H", "H", "H"],
 "positions": [[-2.661, 2.019, -2.024], [-1.374, 1.378, -1.905], [-0.953, 0.678, -0.711], [-1.943, 0.283, 0.267], [0.191, 0.271, -0.661], [0.932, -0.853, 0.693], [2.692, -0.65, 0.232], [0.021, -2.28, 0.744], [0.987, 0.398, 2.099], [-2.857, 2.22, -2.886], [-2.86, 2.948, -1.297], [-3.517, 1.1, -1.723], [-0.715, 1.829, -2.382], [0.832, 0.496, -1.493], [3.262, -1.404, 0.999], [3.25, 0.051, 0.317], [2.991, -1.445, -0.611], [0.528, -3.017, 1.587], [0.216, -2.901, -0.221], [-0.737, -2.18, 0.941], [1.153, -0.251, 3.096], [-0.162, 0.488, 2.297], [1.324, 1.139, 2.195]],
 "forces": [[-114.0, -385.9, 1204.0], [-271.4, -226.7, 373.7], [-1205.4, 97.1, 165.1], [469.0, 202.0, -443.0], [866.6, -288.8, -44.0], [201.0, 770.4, -76.5], [-357.6, -1443.8, -114.9], [2425.1, -915.0, -511.6], [-1197.3, -2083.6, 131.5], [-178.0, 247.1, -961.6], [49.4, -199.4, -143.3], [228.6, 280.0, -52.8], [340.3, 187.8, -196.9], [-128.3, -40.4, 169.3], [-136.5, 141.9, -73.2], [583.8, 891.8, 38.1], [-40.9, 223.2, 69.4], [-114.8, 172.1, -179.2], [-68.7, 114.5, 148.2], [-2404.9, 299.3, 576.4], [27.0, 125.5, -182.1], [149.9, 41.4, -43.9], [877.0, 1789.2, 147.4]]}